**Tautomeric equilibria, calculated (gas phase, 298.15 K, ±0.4 kcal/mol)**

tautomer A	tautomer B	ΔH (A to B) (kcal/mol)	ΔG (A to B) (kcal/mol)
CC(C)(C)c1cccc(NC(=O)CO)c1	CC(C)(C)c1cccc(NC(O)=CO)c1	23.5	23.6
CC(C)(C)c1cccc(NC(=O)CO)c1	CC(C)(C)c1cccc(NC(O)C=O)c1	16.9	17.1
CC(C)(C)c1cccc(NC(=O)CO)c1	CC(C)(C)c1cccc(N=C(O)CO)c1	11.2	11.3
CC(=O)ONC[N+](=O)[O-]	C=C(O)ONC=[N+]([O-])O	39.4	40.5
CC(=O)ONC[N+](=O)[O-]	CC(=O)ONC=[N+]([O-])O	15.2	14.7
CC(=O)ONC[N+](=O)[O-]	C=C(O)ONC[N+](=O)[O-]	26.5	27.1
CC(=O)OOCC(C)C	C=C(O)OOCC(C)C	25.0	25.0